Proton affinities, computed (gas phase, 298.15 K, from a machine-learned potential, ±0.5 kcal/mol):

CCCC(=O)CC(N)=O

ion formed: atom | proton affinity (kcal/mol)
CCCC(=O)CC(N)=[OH+]: O | 215.9

CCCC(=O)CC1CC1

CCCC(=[OH+])CC1CC1: O | 206.4

CCCC(=O)CC=O

CCCC(=[OH+])CC=O: O | 203.8